Tautomeric equilibria, computed (isolated molecules, 298.15 K, machine-learned potential, ±1.7 kJ/mol)

{"tautomer_a": "C=C(O)COCN(C)C", "tautomer_b": "CC(=O)COCN(C)C", "delta_h_a_to_b_kj_per_mol": -42, "delta_g_a_to_b_kj_per_mol": -47}
{"tautomer_a": "CC(O)=COCN(C)C", "tautomer_b": "CC(=O)COCN(C)C", "delta_h_a_to_b_kj_per_mol": -22, "delta_g_a_to_b_kj_per_mol": -28}
{"tautomer_a": "CC(O)=COCO", "tautomer_b": "CC(=O)COCO", "delta_h_a_to_b_kj_per_mol": -50, "delta_g_a_to_b_kj_per_mol": -49}
{"tautomer_a": "C=C(O)COCO", "tautomer_b": "CC(=O)COCO", "delta_h_a_to_b_kj_per_mol": -47, "delta_g_a_to_b_kj_per_mol": -49}
{"tautomer_a": "CC(O)=COCS", "tautomer_b": "CC(=O)COCS", "delta_h_a_to_b_kj_per_mol": -28, "delta_g_a_to_b_kj_per_mol": -30}
{"tautomer_a": "C=C(O)COCS", "tautomer_b": "CC(=O)COCS", "delta_h_a_to_b_kj_per_mol": -42, "delta_g_a_to_b_kj_per_mol": -45}
{"tautomer_a": "C=C(O)COCS(C)=O", "tautomer_b": "CC(=O)COCS(C)=O", "delta_h_a_to_b_kj_per_mol": -36, "delta_g_a_to_b_kj_per_mol": -39}
{"tautomer_a": "CC(O)=COCS(C)=O", "tautomer_b": "CC(=O)COCS(C)=O", "delta_h_a_to_b_kj_per_mol": -21, "delta_g_a_to_b_kj_per_mol": -22}
{"tautomer_a": "CC(O)=NCOCBr", "tautomer_b": "CC(=O)NCOCBr", "delta_h_a_to_b_kj_per_mol": -57, "delta_g_a_to_b_kj_per_mol": -58}
{"tautomer_a": "C=C(O)NCOCBr", "tautomer_b": "CC(=O)NCOCBr", "delta_h_a_to_b_kj_per_mol": -106, "delta_g_a_to_b_kj_per_mol": -108}
{"tautomer_a": "C=C(O)NCOCC#N", "tautomer_b": "CC(=O)NCOCC#N", "delta_h_a_to_b_kj_per_mol": -105, "delta_g_a_to_b_kj_per_mol": -104}
{"tautomer_a": "CC(O)=NCOCC#N", "tautomer_b": "CC(=O)NCOCC#N", "delta_h_a_to_b_kj_per_mol": -61, "delta_g_a_to_b_kj_per_mol": -59}
{"tautomer_a": "C=C(O)NCOCCN", "tautomer_b": "CC(=O)NCOCCN", "delta_h_a_to_b_kj_per_mol": -93, "delta_g_a_to_b_kj_per_mol": -101}
{"tautomer_a": "CC(O)=NCOCCN", "tautomer_b": "CC(=O)NCOCCN", "delta_h_a_to_b_kj_per_mol": -46, "delta_g_a_to_b_kj_per_mol": -47}
{"tautomer_a": "C=C(O)NCOCCO", "tautomer_b": "CC(=O)NCOCCO", "delta_h_a_to_b_kj_per_mol": -101, "delta_g_a_to_b_kj_per_mol": -103}
{"tautomer_a": "CC(O)=NCOCCO", "tautomer_b": "CC(=O)NCOCCO", "delta_h_a_to_b_kj_per_mol": -47, "delta_g_a_to_b_kj_per_mol": -55}